Computed reaction enthalpies from bond strengths (isolated molecules, 298.15 K, bond dissociation enthalpies in kJ/mol, ±1.8 kJ/mol):

C=NCCN + Cl -> C=NCl + CCN
Broken: N-C in C=NCCN 313, Cl-H in Cl 431
Formed: N-Cl in C=NCl 220, C-H in CCN 426
ΔH = 744 - 646 = 98 kJ/mol